Acidities of CNC1CCC2CCCC21C, calculated (gas phase, 298.15 K, ±2 kJ/mol):

ion formed	atom	deprotonation enthalpy (kJ/mol)
C[N-]C1CCC2CCCC21C	N	1622